# Tautomers, calculated (gas phase, 298.15 K, from a machine-learned potential, ±0.03 eV)

| tautomer A | tautomer B | ΔH (A to B) (eV) | ΔG (A to B) (eV) | B at equilibrium (%) |
| --- | --- | --- | --- | --- |
| COP(=O)(OC)OC=C(O)NCN | COP(=O)(OC)OCC(=O)NCN | -1.049 | -1.055 | >99 |
| COP(=O)(OC)OCC(O)=NCN | COP(=O)(OC)OCC(=O)NCN | -0.640 | -0.645 | >99 |
| COP(=O)(OC)OCC(O)=NC[N+](=O)[O-] | COP(=O)(OC)OCC(=O)NC[N+](=O)[O-] | -0.755 | -0.786 | >99 |
| COP(=O)(OC)OC=C(O)NC[N+](=O)[O-] | COP(=O)(OC)OCC(=O)NC[N+](=O)[O-] | -0.973 | -0.981 | >99 |
| COP(=O)(OC)OC=C(O)NC=[N+]([O-])O | COP(=O)(OC)OCC(=O)NC[N+](=O)[O-] | -1.437 | -1.437 | >99 |
| COP(=O)(OC)OCC(O)=NC=[N+]([O-])O | COP(=O)(OC)OCC(=O)NC[N+](=O)[O-] | -0.961 | -0.985 | >99 |
| COc1ccc(C=C(O)NCB(O)O)cc1 | COc1ccc(CC(=O)NCB(O)O)cc1 | -1.053 | -1.048 | >99 |
| COc1ccc(CC(O)=NCB(O)O)cc1 | COc1ccc(CC(=O)NCB(O)O)cc1 | -0.688 | -0.694 | >99 |
| COc1ccc(CC(=O)NC=C(C)O)cc1 | COc1ccc(CC(=O)NCC(C)=O)cc1 | -0.259 | -0.331 | >99 |
| COc1ccc(C=C(O)NCC(C)=O)cc1 | COc1ccc(CC(=O)NCC(C)=O)cc1 | -0.994 | -1.035 | >99 |
| COc1ccc(CC(O)=NC=C(C)O)cc1 | COc1ccc(CC(=O)NCC(C)=O)cc1 | -0.790 | -0.846 | >99 |
| C=C(O)CNC(=O)Cc1ccc(OC)cc1 | COc1ccc(CC(=O)NCC(C)=O)cc1 | -0.413 | -0.487 | >99 |
| COc1ccc(CC(O)=NCC2CC2)cc1 | COc1ccc(CC(=O)NCC2CC2)cc1 | -0.638 | -0.672 | >99 |
| COc1ccc(C=C(O)NCC2CC2)cc1 | COc1ccc(CC(=O)NCC2CC2)cc1 | -0.928 | -0.941 | >99 |
| COc1ccc(CC(O)=NCN=C(C)O)cc1 | COc1ccc(CC(=O)NCNC(C)=O)cc1 | -1.200 | -1.257 | >99 |
| COc1ccc(CC(O)=NCNC(C)=O)cc1 | COc1ccc(CC(=O)NCNC(C)=O)cc1 | -0.531 | -0.577 | >99 |
| C=C(O)NCNC(=O)Cc1ccc(OC)cc1 | COc1ccc(CC(=O)NCNC(C)=O)cc1 | -1.082 | -1.131 | >99 |
| C=C(O)NCN=C(O)Cc1ccc(OC)cc1 | COc1ccc(CC(=O)NCNC(C)=O)cc1 | -1.740 | -1.803 | >99 |